## Bond dissociation enthalpy by substituent, computed (gas phase, 298.15 K, machine-learned potential, ±0.6 kcal/mol)

| substituent | molecule | product | bond dissociation enthalpy (kcal/mol) |
| --- | --- | --- | --- |
| difluoromethyl | O=C(O)C(NBr)C(F)F | O=[C]C(NBr)C(F)F + [OH] | 109.2 |
| H | O=C(O)CNBr | O=[C]CNBr + [OH] | 109.7 |
| cyanomethyl | N#CCC(NBr)C(=O)O | N#CCC([C]=O)NBr + [OH] | 109.9 |
| 4-fluorophenyl | O=C(O)C(NBr)c1ccc(F)cc1 | O=[C]C(NBr)c1ccc(F)cc1 + [OH] | 110.0 |
| 4-cyanophenyl | N#Cc1ccc(C(NBr)C(=O)O)cc1 | N#Cc1ccc(C([C]=O)NBr)cc1 + [OH] | 110.1 |
| hydroxymethyl | O=C(O)C(CO)NBr | O=[C]C(CO)NBr + [OH] | 110.1 |